**Electron affinities of radicals, calculated (isolated molecules, 298.15 K, from a machine-learned potential, ±2 kJ/mol)**

radical: anion | electron affinity (kJ/mol)
Cc1ccnc(C([NH])=O)c1: Cc1ccnc(C([NH-])=O)c1 | 280